**Isomers (computed, gas phase, 298.15 K)**

C13H22N4O2Si (±0.04 eV)

isomer: ΔH relative to the lowest isomer listed (eV)
CCO[C@@](C)(Oc1cc(N)cc2nn[nH]c12)[Si](C)(C)C: 2.570
CC(=O)c1cnc(NC(=O)[C@@H]2CCCN2)n1[Si](C)(C)C: 0.000

C5H6N2O (±0.008 eV)

CC(=O)C/N=C/C#N: 0.015
CC(=O)C/N=C\C#N: 0.000

C22H35NO (±0.015 eV)

C=C[C@@H]1CCCC[C@@](C)(CCCc2cccc(O)c2)C[C@@H]1N(C)C: 0.060
C=C[C@@H]1CCCC[C@](C)(CCCc2cccc(O)c2)C[C@@H]1N(C)C: 0.038
C=C[C@@H]1CCCC[C@](C)(CCCc2cccc(O)c2)C[C@H]1N(C)C: 0.010
C=C[C@@H]1CCCC[C@@](C)(CCCc2cccc(O)c2)C[C@H]1N(C)C: 0.000

C4H7F3S (±0.016 eV)

C[C@@H](S)CC(F)(F)F: 0.019
FC(F)(F)CCCS: 0.015
C[C@@H](CS)C(F)(F)F: 0.000

C5H10N2O2 (±0.008 eV)

CO[N@@]1C[C@H]1NC(C)=O: 0.005
CO[N@@]1C[C@@H]1NC(C)=O: 0.000

C5H10O3SSi (±0.009 eV)

CS(=O)(=O)[C@@H](C=O)/C=C\[SiH3]: 0.007
CS(=O)(=O)[C@@H](C=O)/C=C/[SiH3]: 0.000

C8H11F3O3 (±0.03 eV)

C=C[C@@H](O/C=C\COC)OC(F)(F)F: 2.837
C[C@@H](C[C@H]1CO1)OC(=O)CC(F)(F)F: 1.376
C[C@@H](CC(F)(F)F)OC(=O)C[C@H]1CO1: 1.320
CC(=O)CC(=O)O[C@@H](C)CC(F)(F)F: 0.092
CC(C)CC(=O)OC(=O)CC(F)(F)F: 0.000

C5H6F3NO2 (±0.009 eV)

O=C(O)C/C=N\CC(F)(F)F: 0.146
O=C(O)C/C=N/CC(F)(F)F: 0.000